**Calculated proton affinities of O=CCC=S (gas phase, 298.15 K, from a machine-learned potential, ±0.017 eV)**

ion formed,atom,proton affinity (eV)
[OH+]=CCC=S,O,8.415
O=CCC=[SH+],S,8.233